Enthalpies of isomers, computed (gas phase, 298.15 K)

**C11H17FN4O2SSi (±0.3 kcal/mol)**

isomer: relative enthalpy (kcal/mol)
C[Si](C)(C)[C@@H]1CC[C@@](S)(/N=N/c2conn2)[C@@H]1C(=O)F: 2.2
C[Si](C)(C)[C@@H]1CC[C@@](S)(/N=N/c2conn2)[C@H]1C(=O)F: 0.0

**C11H12F3N3O5S (±1 kcal/mol)**

O=C(N[C@@]1([N+](=O)[O-])CCSC[C@@H](OC(F)(F)F)C1)c1ccno1: 70.3
NS(=O)(=O)c1ccc(NO)c2c1[C@@H](/C(=N\O)OC(F)(F)F)CC2: 54.6
CC(=O)CS[C@@H](OC(F)(F)F)C(=O)Oc1nc(C(C)=O)n(C)n1: 0.0

**C6H9NO2 (±0.4 kcal/mol)**

CC(=O)OCC=C=CN: 5.6
NCC=C=CCC(=O)O: 0.0

**C7H13NO2 (±0.2 kcal/mol)**

CC(C)C/C(O)=C\C(N)=O: 10.5
CC(C)C/C(O)=C/C(N)=O: 0.0

**C14H18N2 (±0.3 kcal/mol)**

C(=C/[C@H]1CCNN1)/[C@@H]1CCc2ccccc21: 0.9
C(=C/[C@@H]1CCc2ccccc21)/[C@@H]1CCNN1: 0.8
C(=C\[C@@H]1CCc2ccccc21)/[C@@H]1CCNN1: 0.1
C(=C\[C@H]1CCNN1)/[C@@H]1CCc2ccccc21: 0.0

**C12H18Cl2N2O3S (±0.3 kcal/mol)**

C=C(Cl)[C@@H]1S[C@@H]2CC[C@@H](Cl)CN(C(=O)O)[C@@H]2[C@]1(O)CN: 8.8
C=C(Cl)[C@@H]1S[C@@H]2CC[C@H](Cl)CN(C(=O)O)[C@@H]2[C@]1(O)CN: 6.1
C=C(Cl)[C@@H]1S[C@@H]2CC[C@H](Cl)CN(C(=O)O)[C@@H]2[C@@]1(O)CN: 1.3
C=C(Cl)[C@@H]1S[C@@H]2CC[C@@H](Cl)CN(C(=O)O)[C@H]2[C@]1(O)CN: 0.0

**C11H16BrF3N2O2 (±0.3 kcal/mol)**

CCC[C@@H](O)[C@@H](N)[C@@](O)(Br)c1ccn(C(F)(F)F)c1: 2.4
CCC[C@@H](O)[C@@H](N)[C@](O)(Br)c1ccn(C(F)(F)F)c1: 1.3
CCC[C@@H](O)[C@H](N)[C@@](O)(Br)c1ccn(C(F)(F)F)c1: 1.0
CCC[C@@H](O)[C@H](N)[C@](O)(Br)c1ccn(C(F)(F)F)c1: 0.0

**C10H13BrO (±0.5 kcal/mol)**

CC(C)COc1cccc(Br)c1: 9.2
CC(C)c1cccc(OCBr)c1: 9.0
Cc1ccc(C[C@@H](Br)CO)cc1: 0.0